## Torsional profiles (computed, gas phase, the rest relaxed at each angle, atoms numbered as in the SMILES, hydrogens last, from a machine-learned potential, ±0.1 kcal/mol)

### C[P@@H]S

C1-P2-S3-H8 angle (degrees): torsional energy (kcal/mol)
0: 3.8
15: 2.5
30: 1.4
45: 0.8
60: 0.9
75: 1.7
90: 2.9
105: 4.0
120: 4.6
135: 4.5
150: 3.9
165: 2.9
180: 1.9
195: 1.0
210: 0.4
225: 0.1
240: 0.0
255: 0.2
270: 0.8
285: 1.8
300: 3.0
315: 4.1
330: 4.7
345: 4.6

### CS(=O)(=O)[C@@H]1CC[C@@H]1c1cccs1

C7-C8-C9-C10 angle (degrees): torsional energy (kcal/mol)
0: 0.8
15: 1.7
30: 2.7
45: 4.0
60: 5.3
75: 5.3
90: 4.1
105: 2.9
120: 2.1
135: 1.3
150: 0.6
165: 0.0
180: 0.0
195: 0.8
210: 1.6
225: 2.5
240: 3.0
255: 2.8
270: 2.4
285: 2.0
300: 1.6
315: 1.2
330: 0.8
345: 0.6

### N#Cc1ccc([C@@H]2CCN=N2)cc1

C5-C6-C7-C8 angle (degrees): torsional energy (kcal/mol)
0: 1.0
15: 1.4
30: 1.3
45: 0.7
60: 0.2
75: 0.0
90: 0.1
105: 0.2
120: 0.3
135: 0.4
150: 0.3
165: 0.5
180: 1.1
195: 1.4
210: 1.2
225: 0.6
240: 0.2
255: 0.0
270: 0.0
285: 0.2
300: 0.3
315: 0.3
330: 0.3
345: 0.6

### C=C[C@@H]1CC[C@@H](O)C1=O

C1-C2-C3-C4 angle (degrees): torsional energy (kcal/mol)
0: 0.1
15: 0.8
30: 1.5
45: 2.1
60: 2.4
75: 2.3
90: 1.8
105: 1.3
120: 1.0
135: 0.9
150: 1.2
165: 1.5
180: 1.5
195: 1.3
210: 0.8
225: 0.5
240: 0.5
255: 0.8
270: 1.4
285: 2.0
300: 2.0
315: 1.4
330: 0.5
345: 0.0

### CS/C=C/C=O

C3-C4-C5-O6 angle (degrees): torsional energy (kcal/mol)
0: 1.2
15: 1.5
30: 2.5
45: 4.2
60: 6.3
75: 8.5
90: 9.9
105: 8.9
120: 6.4
135: 3.8
150: 1.7
165: 0.4
180: 0.0
195: 0.4
210: 1.7
225: 3.8
240: 6.4
255: 8.9
270: 9.9
285: 8.5
300: 6.3
315: 4.2
330: 2.5
345: 1.5